# Enthalpies of homolysis (calculated, gas phase, 298.15 K, some bonds left out, ±2 kJ/mol)

## C=Cc1cc([SiH3])[nH]n1

| bond | radicals formed | enthalpy of homolysis (kJ/mol) |
| --- | --- | --- |
| C-C | [CH]=C + [SiH3]c1c[c]n[nH]1 | 511 |
| C-H | C=Cc1[c]c([SiH3])[nH]n1 + [H] | 501 |
| C-H | [CH]=Cc1cc([SiH3])[nH]n1 + [H] | 466 |
| C-H | C=[C]c1cc([SiH3])[nH]n1 + [H] | 450 |
| C-Si | C=Cc1c[c][nH]n1 + [SiH3] | 446 |
| Si-H | C=Cc1cc([SiH2])[nH]n1 + [H] | 378 |

## CC#Cc1cc(-c2ccc(F)cc2)n[nH]1

| bond | radicals formed | enthalpy of homolysis (kJ/mol) |
| --- | --- | --- |
| C-C | [C]#CC + Fc1ccc(-c2c[c][nH]n2)cc1 | 614 |
| C-F | CC#Cc1cc(-c2cc[c]cc2)n[nH]1 + [F] | 530 |
| C-C | CC#Cc1c[c]n[nH]1 + Fc1cc[c]cc1 | 524 |
| C-C | [CH3] + [C]#Cc1cc(-c2ccc(F)cc2)n[nH]1 | 509 |
| C-H | CC#Cc1[c]c(-c2ccc(F)cc2)n[nH]1 + [H] | 505 |
| C-H | CC#Cc1cc(-c2c[c]c(F)cc2)n[nH]1 + [H] | 481 |
| C-H | CC#Cc1cc(-c2[c]cc(F)cc2)n[nH]1 + [H] | 471 |
| N-H | CC#CC1=CC(c2ccc(F)cc2)=N[N]1 + [H] | 412 |
| C-H | [CH2]C#Cc1cc(-c2ccc(F)cc2)n[nH]1 + [H] | 370 |

## CC#Cc1cc(C(=O)OC)n[nH]1

| bond | radicals formed | enthalpy of homolysis (kJ/mol) |
| --- | --- | --- |
| C-C | [C]#CC + COC(=O)c1c[c][nH]n1 | 615 |
| C-C | [CH3] + [C]#Cc1cc(C(=O)OC)n[nH]1 | 515 |
| C-H | CC#Cc1[c]c(C(=O)OC)n[nH]1 + [H] | 513 |
| C-C | CC#Cc1c[c]n[nH]1 + CO[C]=O | 463 |
| N-H | CC#CC1=CC(C(=O)OC)=N[N]1 + [H] | 437 |
| C-O | CC#Cc1cc([C]=O)n[nH]1 + C[O] | 418 |
| C-H | [CH2]OC(=O)c1cc(C#CC)[nH]n1 + [H] | 415 |
| C-H | [CH2]C#Cc1cc(C(=O)OC)n[nH]1 + [H] | 372 |
| C-O | CC#Cc1cc(C([O])=O)n[nH]1 + [CH3] | 368 |

## CC#Cc1cc(C2CCC2)[nH]n1

| bond | radicals formed | enthalpy of homolysis (kJ/mol) |
| --- | --- | --- |
| C-C | [C]#CC + [c]1cc(C2CCC2)[nH]n1 | 599 |
| C-C | [CH3] + [C]#Cc1cc(C2CCC2)[nH]n1 | 515 |
| C-H | CC#Cc1[c]c(C2CCC2)[nH]n1 + [H] | 505 |
| C-C | CC#Cc1c[c][nH]n1 + [CH]1CCC1 | 467 |
| C-H | CC#Cc1cc(C2C[CH]C2)[nH]n1 + [H] | 420 |
| C-H | CC#Cc1cc(C2[CH]CC2)[nH]n1 + [H] | 419 |
| N-H | CC#CC1=N[N]C(C2CCC2)=C1 + [H] | 415 |
| C-H | [CH2]C#Cc1cc(C2CCC2)[nH]n1 + [H] | 371 |
| C-H | CC#Cc1cc([C]2CCC2)[nH]n1 + [H] | 366 |

## CC#Cc1cc(CC)n[nH]1

| bond | radicals formed | enthalpy of homolysis (kJ/mol) |
| --- | --- | --- |
| C-C | [C]#CC + CCc1c[c][nH]n1 | 612 |
| C-C | [CH3] + [C]#Cc1cc(CC)n[nH]1 | 505 |
| C-H | CC#Cc1[c]c(CC)n[nH]1 + [H] | 505 |
| C-C | CC#Cc1c[c]n[nH]1 + [CH2]C | 452 |
| C-H | [CH2]Cc1cc(C#CC)[nH]n1 + [H] | 425 |
| N-H | CC#CC1=CC(CC)=N[N]1 + [H] | 423 |
| C-H | CC#Cc1cc([CH]C)n[nH]1 + [H] | 373 |
| C-H | [CH2]C#Cc1cc(CC)n[nH]1 + [H] | 370 |
| C-C | [CH2]c1cc(C#CC)[nH]n1 + [CH3] | 333 |

## CC#Cc1cc(Cl)[nH]n1

| bond | radicals formed | enthalpy of homolysis (kJ/mol) |
| --- | --- | --- |
| C-C | [C]#CC + Clc1c[c]n[nH]1 | 599 |
| C-C | [CH3] + [C]#Cc1cc(Cl)[nH]n1 | 521 |
| C-H | CC#Cc1[c]c(Cl)[nH]n1 + [H] | 512 |
| C-Cl | CC#Cc1c[c][nH]n1 + [Cl] | 420 |
| N-H | CC#CC1=N[N]C(Cl)=C1 + [H] | 414 |
| C-H | [CH2]C#Cc1cc(Cl)[nH]n1 + [H] | 373 |

## CC#Cc1ccn[nH]1

| bond | radicals formed | enthalpy of homolysis (kJ/mol) |
| --- | --- | --- |
| C-C | [C]#CC + [c]1ccn[nH]1 | 614 |
| C-C | [CH3] + [C]#Cc1ccn[nH]1 | 509 |
| C-H | CC#Cc1[c]cn[nH]1 + [H] | 507 |
| C-H | CC#Cc1c[c]n[nH]1 + [H] | 491 |
| N-H | CC#CC1=CC=N[N]1 + [H] | 433 |
| C-H | [CH2]C#Cc1ccn[nH]1 + [H] | 370 |

## CC(=O)Cc1cc(C(C)(C)C)n[nH]1

| bond | radicals formed | enthalpy of homolysis (kJ/mol) |
| --- | --- | --- |
| C-H | CC(=O)Cc1[c]c(C(C)(C)C)n[nH]1 + [H] | 500 |
| C-C | CC(=O)Cc1c[c]n[nH]1 + C[C](C)C | 441 |
| C-C | [CH2]C(C)=O + CC(C)(C)c1c[c][nH]n1 | 441 |
| N-H | CC(=O)CC1=CC(C(C)(C)C)=N[N]1 + [H] | 431 |
| C-H | [CH2]C(C)(C)c1cc(CC(C)=O)[nH]n1 + [H] | 429 |
| C-H | [CH2]C(=O)Cc1cc(C(C)(C)C)n[nH]1 + [H] | 403 |
| C-C | [CH3] + CC(C)(C)c1cc(C[C]=O)[nH]n1 | 360 |
| C-H | CC(=O)[CH]c1cc(C(C)(C)C)n[nH]1 + [H] | 328 |
| C-C | C[C](C)c1cc(CC(C)=O)[nH]n1 + [CH3] | 324 |
| C-C | C[C]=O + [CH2]c1cc(C(C)(C)C)n[nH]1 | 300 |